## Calculated bond dissociation enthalpies (isolated molecules, 298.15 K, some bonds left out, ±0.4 kcal/mol)

### O=C(CO)C(O)F

bond	radicals formed	bond dissociation enthalpy (kcal/mol)
O-H	[O]CC(=O)C(O)F + hydrogen atom, [H]	108.2
O-H	[O]C(F)C(=O)CO + hydrogen atom, [H]	104.4
C-F	O=C([CH]O)CO + fluorine atom, [F]	98.7
C-O	O=C([CH]F)CO + hydroxyl radical, [OH]	94.1
C-O	[CH2]C(=O)C(O)F + hydroxyl radical, [OH]	87.5
C-H	O=C(CO)[C](O)F + hydrogen atom, [H]	85.0
C-C	O=[C]C(O)F + [CH2]O	84.6
C-C	O=[C]CO + O[CH]F	83.6
C-H	O=C([CH]O)C(O)F + hydrogen atom, [H]	79.3

### O=C(CO)C(O)S

bond	radicals formed	bond dissociation enthalpy (kcal/mol)
O-H	[O]CC(=O)C(O)S + hydrogen atom, [H]	107.7
O-H	[O]C(S)C(=O)CO + hydrogen atom, [H]	106.4
S-H	O=C(CO)C(O)[S] + hydrogen atom, [H]	88.0
C-O	[CH2]C(=O)C(O)S + hydroxyl radical, [OH]	87.9
C-C	O=[C]C(O)S + [CH2]O	84.6
C-H	O=C(CO)[C](O)S + hydrogen atom, [H]	80.6
C-H	O=C([CH]O)C(O)S + hydrogen atom, [H]	80.0
C-C	O=[C]CO + O[CH]S	79.3
C-O	O=C([CH]S)CO + hydroxyl radical, [OH]	77.7
C-S	O=C([CH]O)CO + sulfanyl radical, [SH]	56.2

### O=C(CO)C(O)[N+](=O)[O-]

bond	radicals formed	bond dissociation enthalpy (kcal/mol)
O-H	[O]C(C(=O)CO)[N+](=O)[O-] + hydrogen atom, [H]	109.0
O-H	[O]CC(=O)C(O)[N+](=O)[O-] + hydrogen atom, [H]	108.8
C-O	O=C([CH][N+](=O)[O-])CO + hydroxyl radical, [OH]	94.3
C-O	[CH2]C(=O)C(O)[N+](=O)[O-] + hydroxyl radical, [OH]	87.2
C-C	O=[C]C(O)[N+](=O)[O-] + [CH2]O	85.9
C-H	O=C(CO)[C](O)[N+](=O)[O-] + hydrogen atom, [H]	85.5
C-H	O=C([CH]O)C(O)[N+](=O)[O-] + hydrogen atom, [H]	78.9
C-C	O=[C]CO + O=[N+]([O-])[CH]O	70.5
C-N	O=C([CH]O)CO + O=[N+][O-]	40.8

### O=C(CO)C(O)[SiH3]

bond	radicals formed	bond dissociation enthalpy (kcal/mol)
O-H	[O]CC(=O)C(O)[SiH3] + hydrogen atom, [H]	107.5
O-H	[O]C([SiH3])C(=O)CO + hydrogen atom, [H]	98.8
Si-H	O=C(CO)C(O)[SiH2] + hydrogen atom, [H]	92.5
C-O	[CH2]C(=O)C(O)[SiH3] + hydroxyl radical, [OH]	88.6
C-O	O=C([CH][SiH3])CO + hydroxyl radical, [OH]	84.9
C-C	O=[C]C(O)[SiH3] + [CH2]O	83.9
C-H	O=C([CH]O)C(O)[SiH3] + hydrogen atom, [H]	80.7
C-C	O=[C]CO + O[CH][SiH3]	79.5
C-H	O=C(CO)[C](O)[SiH3] + hydrogen atom, [H]	78.2
C-Si	O=C([CH]O)CO + [SiH3]	64.7

### C=C(C)C(Br)CO

bond	radicals formed	bond dissociation enthalpy (kcal/mol)
C-H	[CH]=C(C)C(Br)CO + hydrogen atom, [H]	112.1
O-H	C=C(C)C(Br)C[O] + hydrogen atom, [H]	106.7
C-C	C=[C]C + OC[CH]Br	99.2
C-C	C=[C]C(Br)CO + methyl radical, [CH3]	99.0
C-O	[CH2]C(Br)C(=C)C + hydroxyl radical, [OH]	92.9
C-H	[CH2]C(=C)C(Br)CO + hydrogen atom, [H]	89.9
C-H	C=C(C)[C](Br)CO + hydrogen atom, [H]	88.5
C-C	C=C(C)[CH]Br + [CH2]O	75.1
C-Br	C=C(C)[CH]CO + bromine atom, [Br]	61.0

### CC#CC(Br)CO

bond	radicals formed	bond dissociation enthalpy (kcal/mol)
C-C	methyl radical, [CH3] + [C]#CC(Br)CO	127.1
C-C	[C]#CC + OC[CH]Br	123.2
O-H	CC#CC(Br)C[O] + hydrogen atom, [H]	107.5
C-O	[CH2]C(Br)C#CC + hydroxyl radical, [OH]	94.2
C-H	[CH2]C#CC(Br)CO + hydrogen atom, [H]	90.9
C-H	CC#C[C](Br)CO + hydrogen atom, [H]	89.1
C-C	CC#C[CH]Br + [CH2]O	77.0
C-Br	CC#C[CH]CO + bromine atom, [Br]	59.8